Geometry and vibrations (computed, gas phase, Å, at the energy minimum)

**O=C(OCO)[C@@H]1CCNC[C@H]1N(C(=O)CC(F)F)C(F)(F)F, C11H15F5N2O4**

Harmonic vibrations (cm^-1): 23, 27, 43, 53, 62, 77, 82, 88, 106, 126, 133, 141, 169, 203, 212, 223, 254, 284, 303, 326, 362, 368, 369, 383, 395, 442, 462, 475, 504, 521, 540, 557, 566, 585, 655, 673, 726, 751, 776, 807, 815, 871, 915, 918, 929, 961, 976, 984, 1031, 1056, 1063, 1079, 1099, 1111, 1120, 1138, 1151, 1159, 1167, 1179, 1192, 1217, 1224, 1237, 1239, 1261, 1272, 1282, 1310, 1311, 1328, 1347, 1357, 1370, 1382, 1398, 1409, 1414, 1430, 1442, 1451, 1458, 1474, 1486, 1492, 1508, 1518, 1534, 1770, 1779, 2949, 3010, 3048, 3071, 3075, 3092, 3094, 3097, 3110, 3129, 3148, 3151, 3157, 3547, 3842
Zero-point energy: 742 kJ/mol
Entropy at 298.15 K (vibrations below 60 cm^-1 counted as 60): 640.7 J/(mol K)
Rotational constants (GHz): 0.313, 0.200, 0.183

37
O=C(OCO)[C@@H]1CCNC[C@H]1N(C(=O)CC(F)F)C(F)(F)F C11H15F5N2O4
C -1.410 1.298 -1.507
C 1.152 -2.829 -1.394
C -2.689 -1.103 2.644
C 1.920 3.619 1.084
O -0.383 -0.095 1.901
C 0.436 -2.507 -0.093
H 1.179 -2.380 0.696
H 0.514 -0.679 -2.844
H 1.495 1.584 1.538
C -0.379 -1.211 -0.233
H -2.799 -0.021 2.689
F 3.076 3.551 1.798
C -0.938 -0.830 1.116
H 1.763 -3.721 -1.268
C 1.242 -0.517 -2.042
H 1.303 0.032 -0.008
F 2.178 4.376 -0.014
H -1.208 -1.396 -0.915
O -2.102 -1.431 1.363
H 1.913 0.284 -2.348
H -0.230 -3.321 0.190
C 0.155 2.246 0.025
O -0.634 3.129 0.260
H 2.597 -1.951 -2.538
H -2.028 -1.451 3.432
O -3.879 -1.785 2.750
F -1.588 2.464 -2.101
N -0.143 1.209 -0.868
C 1.530 2.227 0.658
N 2.020 -1.712 -1.744
H 0.407 -3.036 -2.176
H -4.520 -1.383 2.160
F -2.435 1.103 -0.665
F -1.511 0.353 -2.449
H 2.297 1.855 -0.019
C 0.531 -0.098 -0.759
H 1.168 4.127 1.679

**O=C(OCO)c1cc(Oc2cncs2)cc2ccc([N+](=O)[O-])cc12, C15H10N2O6S**

Harmonic vibrations (cm^-1): 21, 29, 30, 39, 50, 61, 69, 98, 144, 147, 164, 179, 201, 236, 270, 287, 320, 331, 346, 379, 401, 431, 486, 490, 505, 522, 538, 550, 563, 586, 604, 620, 639, 652, 685, 731, 748, 751, 768, 797, 802, 808, 820, 836, 866, 879, 879, 894, 906, 929, 954, 955, 991, 998, 1036, 1074, 1111, 1133, 1143, 1151, 1170, 1205, 1222, 1236, 1261, 1270, 1310, 1314, 1346, 1370, 1382, 1407, 1421, 1422, 1449, 1457, 1460, 1490, 1521, 1547, 1574, 1596, 1636, 1651, 1672, 1760, 3078, 3181, 3191, 3199, 3230, 3230, 3239, 3241, 3267, 3804
Zero-point energy: 625 kJ/mol
Entropy at 298.15 K (vibrations below 60 cm^-1 counted as 60): 620.9 J/(mol K)
Rotational constants (GHz): 0.279, 0.130, 0.093

34
O=C(OCO)c1cc(Oc2cncs2)cc2ccc([N+](=O)[O-])cc12 C15H10N2O6S
H 2.690 -0.968 -4.675
C -0.291 -0.690 -1.326
C -3.175 -2.370 -0.024
O 1.840 -0.449 -2.932
H 0.573 2.392 3.883
H -4.957 -1.249 -0.512
C 0.690 0.826 0.304
H -2.168 -0.656 1.512
C -4.443 -3.594 1.605
C 0.694 0.205 -0.987
C 0.578 1.943 2.903
C -1.325 -0.995 -0.422
C -4.482 -2.014 0.080
O 3.566 3.432 1.661
H -0.289 -1.171 -2.292
C 1.740 0.511 -2.003
O 2.559 3.650 3.567
H 2.541 0.803 -4.402
O 2.428 1.508 -2.018
C 2.808 -0.159 -3.965
H 4.232 0.629 -2.993
O -2.257 -1.885 -0.904
C -0.390 1.067 2.496
H 2.499 2.015 0.093
C 1.610 2.252 2.002
S -2.801 -3.645 1.082
N -5.201 -2.719 1.014
H -4.790 -4.262 2.377
H -1.197 0.799 3.164
N 2.660 3.183 2.440
C 1.689 1.730 0.741
C -1.372 -0.424 0.819
O 4.099 -0.183 -3.491
C -0.359 0.488 1.203

**O=C(OCO)c1cccc(C(F)F)c1F, C9H7F3O3**

Harmonic vibrations (cm^-1): 16, 29, 57, 98, 110, 162, 172, 214, 243, 289, 304, 342, 370, 399, 509, 525, 546, 548, 566, 593, 620, 711, 762, 782, 820, 841, 861, 914, 966, 973, 1011, 1072, 1096, 1105, 1130, 1143, 1172, 1202, 1260, 1297, 1309, 1325, 1347, 1387, 1419, 1428, 1462, 1505, 1513, 1522, 1645, 1665, 1752, 3078, 3125, 3183, 3205, 3217, 3225, 3803
Zero-point energy: 406 kJ/mol
Entropy at 298.15 K (vibrations below 60 cm^-1 counted as 60): 483.2 J/(mol K)
Rotational constants (GHz): 1.268, 0.323, 0.271

22
O=C(OCO)c1cccc(C(F)F)c1F C9H7F3O3
F -0.850 -1.767 -3.417
H 2.147 1.493 0.544
H -2.276 -0.603 -2.679
C 0.708 0.943 -2.474
H -1.414 -1.878 3.564
C 1.472 1.104 -0.205
C 0.463 0.239 0.227
F -1.391 -1.107 -0.404
C -0.300 0.075 -2.076
C -0.620 -1.150 3.458
O -0.943 -0.042 4.210
O -0.589 -0.862 2.043
C 0.406 -0.053 1.685
H 2.385 2.126 -1.848
H -0.166 0.527 4.216
O 1.198 0.418 2.473
C -0.408 -0.268 -0.734
H 0.782 1.215 -3.516
C -1.262 -0.521 -3.061
C 1.599 1.454 -1.538
H 0.350 -1.567 3.726
F -1.291 0.224 -4.194

**O=C(OCO)n1cncn1, C4H5N3O3**

Harmonic vibrations (cm^-1): 70, 76, 140, 184, 188, 311, 375, 526, 535, 591, 633, 680, 792, 844, 896, 921, 942, 961, 1001, 1074, 1137, 1150, 1194, 1257, 1309, 1312, 1317, 1419, 1427, 1439, 1486, 1524, 1564, 1795, 3084, 3193, 3276, 3287, 3806
Zero-point energy: 285 kJ/mol
Entropy at 298.15 K (vibrations below 60 cm^-1 counted as 60): 383.9 J/(mol K)
Rotational constants (GHz): 4.269, 0.796, 0.700

15
O=C(OCO)n1cncn1 C4H5N3O3
H -2.676 1.249 -0.721
C -2.058 -0.381 -1.472
H 0.757 0.815 2.499
C 1.380 0.399 1.727
H 3.909 -0.617 0.199
O -0.664 -0.413 -1.066
H -2.618 -0.961 -0.741
N 2.672 0.215 1.755
O -1.318 0.461 0.907
C 2.923 -0.335 0.523
O -2.528 0.902 -1.606
H -2.053 -0.851 -2.446
N 0.872 -0.020 0.535
C -0.476 0.036 0.157
N 1.877 -0.498 -0.251